Reaction enthalpies from bond strengths, calculated (gas phase, 298.15 K, bond dissociation enthalpies in kcal/mol, machine-learned potential, ±0.4 kcal/mol)

ClCC=CBr + methane (C) → CC=CCCl + hydrogen bromide (Br): ΔH -4.6 kcal/mol
  broken: C-Br in ClCC=CBr 80.4, C-H in methane (C) 104.7
  formed: C-C in CC=CCCl 102.5, Br-H in hydrogen bromide (Br) 87.2